Bond lengths and angles (computed, gas phase, atoms numbered as in the SMILES, hydrogens last)

Nc1nc(CO[C@](O)(S)[C@H]2CCCNC2)[nH]c1[C@H](O)B(O)O

| bond | length (Å) |
| --- | --- |
| N1-C2 | 1.392 |
| C2:N3 | 1.370 |
| N3:C4 | 1.318 |
| C4-C5 | 1.491 |
| C5-O6 | 1.425 |
| O6-C7 | 1.409 |
| C7-O8 | 1.403 |
| C7-S9 | 1.831 |
| C7-C10 | 1.529 |
| C10-C11 | 1.528 |
| C11-C12 | 1.526 |
| C12-C13 | 1.520 |
| C13-N14 | 1.458 |
| N14-C15 | 1.459 |
| C4:N16 | 1.344 |
| N16:C17 | 1.390 |
| C17-C18 | 1.486 |
| C18-O19 | 1.448 |
| C18-B20 | 1.588 |
| B20-O21 | 1.359 |
| B20-O22 | 1.356 |
| C17:C2 | 1.378 |
| C15-C10 | 1.526 |

| angle | value (degrees) |
| --- | --- |
| N1-C2-N3 | 119.9 |
| N1-C2-C17 | 129.0 |
| N3-C2-C17 | 111.0 |
| C2-N3-C4 | 105.2 |
| N3-C4-C5 | 125.4 |
| N3-C4-N16 | 112.0 |
| C5-C4-N16 | 122.6 |
| C4-C5-O6 | 111.3 |
| C5-O6-C7 | 116.3 |
| O6-C7-O8 | 109.8 |
| O6-C7-S9 | 114.3 |
| O6-C7-C10 | 104.9 |
| O8-C7-S9 | 106.0 |
| O8-C7-C10 | 112.0 |

Nc1nc(CO[C@](O)(S)[C@H]2CCCNC2)[nH]c1[C@@H](O)B(O)O

| bond | length (Å) |
| --- | --- |
| N1-C2 | 1.391 |
| C2:N3 | 1.369 |
| N3:C4 | 1.317 |
| C4-C5 | 1.490 |
| C5-O6 | 1.424 |
| O6-C7 | 1.412 |
| C7-O8 | 1.394 |
| C7-S9 | 1.835 |
| C7-C10 | 1.526 |
| C10-C11 | 1.525 |
| C11-C12 | 1.525 |
| C12-C13 | 1.526 |
| C13-N14 | 1.459 |
| N14-C15 | 1.456 |
| C4:N16 | 1.344 |
| N16:C17 | 1.391 |
| C17-C18 | 1.485 |
| C18-O19 | 1.448 |
| C18-B20 | 1.588 |
| B20-O21 | 1.359 |
| B20-O22 | 1.356 |
| C17:C2 | 1.378 |
| C15-C10 | 1.534 |

| angle | value (degrees) |
| --- | --- |
| N1-C2-N3 | 119.8 |
| N1-C2-C17 | 128.9 |
| N3-C2-C17 | 111.1 |
| C2-N3-C4 | 105.1 |
| N3-C4-C5 | 125.1 |
| N3-C4-N16 | 112.1 |
| C5-C4-N16 | 122.8 |
| C4-C5-O6 | 106.8 |
| C5-O6-C7 | 115.2 |
| O6-C7-O8 | 111.4 |
| O6-C7-S9 | 100.0 |
| O6-C7-C10 | 112.5 |
| O8-C7-S9 | 111.1 |
| O8-C7-C10 | 106.8 |

Nc1nc(CO[C@](O)(S)[C@@H]2CCCNC2)[nH]c1[C@H](O)B(O)O

| bond | length (Å) |
| --- | --- |
| N1-C2 | 1.424 |
| C2:N3 | 1.375 |
| N3:C4 | 1.314 |
| C4-C5 | 1.487 |
| C5-O6 | 1.424 |
| O6-C7 | 1.384 |
| C7-O8 | 1.409 |
| C7-S9 | 1.855 |
| C7-C10 | 1.528 |
| C10-C11 | 1.528 |
| C11-C12 | 1.527 |
| C12-C13 | 1.519 |
| C13-N14 | 1.458 |
| N14-C15 | 1.458 |
| C4:N16 | 1.354 |
| N16:C17 | 1.371 |
| C17-C18 | 1.500 |
| C18-O19 | 1.431 |
| C18-B20 | 1.595 |
| B20-O21 | 1.368 |
| B20-O22 | 1.344 |
| C17:C2 | 1.370 |
| C15-C10 | 1.528 |

| angle | value (degrees) |
| --- | --- |
| N1-C2-N3 | 122.8 |
| N1-C2-C17 | 126.1 |
| N3-C2-C17 | 111.1 |
| C2-N3-C4 | 104.8 |
| N3-C4-C5 | 126.1 |
| N3-C4-N16 | 111.7 |
| C5-C4-N16 | 122.2 |
| C4-C5-O6 | 106.9 |
| C5-O6-C7 | 116.7 |
| O6-C7-O8 | 107.1 |
| O6-C7-S9 | 113.4 |
| O6-C7-C10 | 107.4 |
| O8-C7-S9 | 109.1 |
| O8-C7-C10 | 111.8 |

Nc1nc(CO[C@](O)(S)[C@@H]2CCCNC2)[nH]c1[C@@H](O)B(O)O

| bond | length (Å) |
| --- | --- |
| N1-C2 | 1.422 |
| C2:N3 | 1.373 |
| N3:C4 | 1.317 |
| C4-C5 | 1.487 |
| C5-O6 | 1.434 |
| O6-C7 | 1.393 |
| C7-O8 | 1.411 |
| C7-S9 | 1.840 |
| C7-C10 | 1.530 |
| C10-C11 | 1.526 |
| C11-C12 | 1.526 |
| C12-C13 | 1.525 |
| C13-N14 | 1.458 |
| N14-C15 | 1.457 |
| C4:N16 | 1.360 |
| N16:C17 | 1.372 |
| C17-C18 | 1.496 |
| C18-O19 | 1.428 |
| C18-B20 | 1.587 |
| B20-O21 | 1.367 |
| B20-O22 | 1.350 |
| C17:C2 | 1.369 |
| C15-C10 | 1.533 |

| angle | value (degrees) |
| --- | --- |
| N1-C2-N3 | 124.4 |
| N1-C2-C17 | 124.7 |
| N3-C2-C17 | 111.0 |
| C2-N3-C4 | 105.1 |
| N3-C4-C5 | 125.0 |
| N3-C4-N16 | 111.4 |
| C5-C4-N16 | 123.6 |
| C4-C5-O6 | 112.8 |
| C5-O6-C7 | 117.3 |
| O6-C7-O8 | 112.1 |
| O6-C7-S9 | 112.8 |
| O6-C7-C10 | 105.4 |
| O8-C7-S9 | 101.3 |
| O8-C7-C10 | 111.5 |

Nc1nc(Cl)c2cccnc2n1

| bond | length (Å) |
| --- | --- |
| N1-C2 | 1.353 |
| C2:N3 | 1.373 |
| N3:C4 | 1.292 |
| C4-Cl5 | 1.729 |
| C4:C6 | 1.420 |
| C6:C7 | 1.406 |
| C7:C8 | 1.370 |
| C8:C9 | 1.411 |
| C9:N10 | 1.316 |
| N10:C11 | 1.356 |
| C11:N12 | 1.352 |
| N12:C2 | 1.313 |
| C11:C6 | 1.417 |

| angle | value (degrees) |
| --- | --- |
| N1-C2-N3 | 114.1 |
| N1-C2-N12 | 118.6 |
| N3-C2-N12 | 127.3 |
| C2-N3-C4 | 115.6 |
| N3-C4-Cl5 | 116.8 |
| N3-C4-C6 | 124.1 |
| Cl5-C4-C6 | 119.1 |
| C4-C6-C7 | 125.7 |
| C4-C6-C11 | 114.9 |
| C7-C6-C11 | 119.4 |
| C6-C7-C8 | 118.2 |
| C7-C8-C9 | 118.4 |
| C8-C9-N10 | 125.1 |
| C9-N10-C11 | 117.3 |

Nc1nc(F)cc(C(=O)O)n1

| bond | length (Å) |
| --- | --- |
| N1-C2 | 1.350 |
| C2:N3 | 1.345 |
| N3:C4 | 1.305 |
| C4-F5 | 1.322 |
| C4:C6 | 1.390 |
| C6:C7 | 1.378 |
| C7-C8 | 1.508 |
| C8=O9 | 1.199 |
| C8-O10 | 1.333 |
| C7:N11 | 1.337 |
| N11:C2 | 1.336 |

| angle | value (degrees) |
| --- | --- |
| N1-C2-N3 | 116.5 |
| N1-C2-N11 | 117.9 |
| N3-C2-N11 | 125.6 |
| C2-N3-C4 | 115.5 |
| N3-C4-F5 | 115.8 |
| N3-C4-C6 | 125.4 |
| F5-C4-C6 | 118.8 |
| C4-C6-C7 | 113.7 |
| C6-C7-C8 | 120.3 |
| C6-C7-N11 | 123.9 |
| C8-C7-N11 | 115.8 |
| C7-C8-O9 | 122.7 |
| C7-C8-O10 | 113.7 |
| O9-C8-O10 | 123.6 |